**Calculated geometry (isolated molecules, Å, at the energy minimum)**

FC(F)(F)[C@]1(Oc2ccccc2)CCC[C@H]2COC[C@@H]21, C15H17F3O2:

37
FC(F)(F)[C@]1(Oc2ccccc2)CCC[C@H]2COC[C@@H]21 C15H17F3O2
H 0.733 -2.486 1.577
H -0.565 3.674 -3.880
H -0.363 -3.726 -0.270
C 0.836 -2.123 0.552
H -1.797 -2.454 1.283
H -2.617 3.429 -2.517
C 0.774 2.189 -1.140
H -2.469 -2.361 -0.331
O -0.328 1.513 0.885
H -1.517 -0.163 -0.710
C -0.324 -2.636 -0.276
O 3.066 -1.350 0.593
C -0.387 2.030 -0.391
H 1.722 1.871 -0.731
C -1.669 3.074 -2.138
C 0.875 -0.594 0.566
H 2.302 -2.398 -1.018
F 0.341 0.692 3.245
H 2.661 0.622 0.990
C 2.250 -2.410 0.075
C -0.394 0.086 1.064
C 2.234 -0.357 1.200
H -2.491 2.379 -0.267
C -0.597 0.016 2.584
C 0.704 2.777 -2.399
F -0.565 -1.246 3.035
H 1.607 2.899 -2.981
H 0.951 -0.287 -0.484
H -2.515 -0.123 0.731
H -0.194 -2.319 -1.316
C -1.590 -0.524 0.318
H 2.208 -0.502 2.282
C -1.608 2.484 -0.881
H 2.640 -3.361 0.434
C -0.515 3.215 -2.903
F -1.778 0.526 2.939
C -1.622 -2.055 0.283

Rotational constants (GHz): 0.477, 0.287, 0.244

FC(F)(F)[C@]1(Oc2ccccc2)CCC[C@@H]2COC[C@H]21, C15H17F3O2:

37
FC(F)(F)[C@]1(Oc2ccccc2)CCC[C@@H]2COC[C@H]21 C15H17F3O2
O -1.173 -0.136 -0.233
H -0.650 -2.783 -3.923
H 0.308 -0.034 2.723
C -0.485 0.590 -3.723
O -0.757 2.507 2.740
C 2.117 0.886 0.991
C -1.317 -1.786 1.475
C -0.655 -1.793 -3.488
C -0.891 -0.383 -1.558
H 2.907 -0.770 -0.160
C -0.186 0.412 1.855
C -1.351 1.266 2.334
C 0.613 2.545 2.338
C 0.750 1.470 1.281
C -0.703 0.739 -2.360
C 1.953 -0.266 -0.000
H 1.644 0.134 -0.967
C -0.450 -0.679 -4.292
C 0.933 -1.306 0.470
H -0.341 1.466 -4.340
H 0.308 1.840 0.351
F -0.788 -2.233 2.622
H -1.083 -2.522 -1.513
H -1.876 0.838 3.186
H 1.261 2.330 3.196
H 0.835 3.548 1.976
H 0.812 -2.080 -0.285
F -1.473 -2.851 0.679
H 1.309 -1.797 1.370
H -0.737 1.718 -1.901
H 2.559 0.521 1.923
F -2.533 -1.319 1.752
C -0.888 -1.655 -2.123
H -2.063 1.448 1.528
C -0.427 -0.707 0.843
H -0.276 -0.796 -5.351
H 2.794 1.637 0.583

Rotational constants (GHz): 0.484, 0.300, 0.236

FC(F)(F)[C@]1(Oc2ccccc2)CCC[C@@H]2COC[C@@H]21, C15H17F3O2:

37
FC(F)(F)[C@]1(Oc2ccccc2)CCC[C@@H]2COC[C@@H]21 C15H17F3O2
O -1.073 -0.409 -0.790
H -3.078 0.485 2.350
C -0.696 0.807 -0.131
H -2.780 1.231 -0.009
H 2.376 -0.628 2.396
C -0.412 -0.855 -3.041
F 0.711 1.693 -1.846
C -0.985 0.108 2.724
C 1.147 1.839 1.419
H 1.971 -2.962 -4.216
H -1.164 -0.606 3.529
F -0.346 3.106 -0.621
C 0.537 0.601 0.750
O 1.820 1.358 2.582
H -1.794 2.181 1.100
C -0.434 1.894 -1.185
C 1.538 -0.028 2.765
C -2.189 0.185 1.796
C 0.275 -0.300 1.966
C -1.935 1.187 0.677
F -1.414 1.954 -2.088
H 1.313 0.142 0.135
C 1.528 -2.632 -2.142
H 2.273 -3.329 -1.787
H 0.851 -2.126 -0.164
C 0.377 -1.546 -3.951
H -1.179 -0.171 -3.373
H -2.391 -0.796 1.364
C 1.356 -2.429 -3.506
C 0.738 -1.947 -1.223
H -0.822 1.081 3.196
H 1.416 -0.212 3.832
H 1.864 2.345 0.775
C -0.217 -1.043 -1.676
H 0.389 2.562 1.723
H 0.226 -1.393 -5.010
H 0.200 -1.348 1.676

Rotational constants (GHz): 0.510, 0.298, 0.250

FC(F)(F)[C@]1(Oc2cccnc2)NCC[C@H]2NCCCOC[C@@H]21, C15H20F3N3O2:

43
FC(F)(F)[C@]1(Oc2cccnc2)NCC[C@H]2NCCCOC[C@@H]21 C15H20F3N3O2
C -0.507 1.799 2.306
C 0.044 -2.951 -0.893
H -2.639 3.104 -1.772
C 1.190 -0.800 1.306
H 1.366 -1.858 1.506
H 1.633 -0.569 3.263
C 0.146 -1.403 -0.944
H 2.246 0.797 0.306
N 1.385 -0.989 -1.541
F 0.930 -3.465 -0.026
H 0.210 -0.158 -4.006
H 3.296 -0.331 1.175
C -1.371 -1.018 1.116
N 0.940 -0.219 2.618
H -2.386 0.825 -0.749
H 1.515 -1.473 -2.419
F 0.330 -3.469 -2.091
H -2.571 1.490 2.838
H 2.893 -2.070 -0.477
C -0.409 0.559 -3.482
H -1.177 -1.620 2.006
N -0.531 1.767 -4.028
H 0.953 1.427 3.821
H -1.397 3.624 -3.857
H -0.119 0.361 0.092
C -0.048 -0.683 0.404
H -1.487 0.217 3.421
C -1.873 1.096 -1.662
H -2.025 -1.572 0.452
O -2.125 0.134 1.457
C 0.843 1.229 2.755
C -1.703 0.886 2.583
F -1.155 -3.404 -0.540
C 2.600 -1.044 -0.726
H 1.652 1.772 2.252
O -0.928 -1.110 -1.840
C 2.401 -0.255 0.554
H -0.507 2.044 1.243
C -2.005 2.358 -2.229
C -1.315 2.648 -3.398
H 3.400 -0.610 -1.323
C -1.045 0.186 -2.301
H -0.652 2.745 2.830

Rotational constants (GHz): 0.300, 0.272, 0.195

FC(F)(F)[C@]1(S)NCCO1, C4H6F3NOS:

16
FC(F)(F)[C@]1(S)NCCO1 C4H6F3NOS
H 0.012 1.524 -1.040
C 0.653 -0.176 -0.199
N -0.067 1.075 -0.138
H 2.580 0.787 -1.159
H -1.639 0.613 1.178
F 2.340 0.463 1.343
S 1.837 -0.243 -1.582
H -1.762 -0.567 -1.638
F 0.501 -0.315 2.152
F 1.900 -1.641 1.196
H -2.288 -1.337 -0.118
C -1.465 0.695 0.108
O -0.266 -1.229 -0.366
C -1.566 -0.662 -0.568
C 1.367 -0.427 1.141
H -2.137 1.440 -0.309

Rotational constants (GHz): 1.484, 1.190, 0.910

FC(F)(F)[C@]12CC[C@H](C[C@H]3CCCCCN3)[C@@]1(Br)S2, C13H19BrF3NS:

38
FC(F)(F)[C@]12CC[C@H](C[C@H]3CCCCCN3)[C@@]1(Br)S2 C13H19BrF3NS
F 2.196 -1.147 1.976
H -1.432 2.462 -0.690
C -1.108 1.724 -1.431
C 1.479 2.728 -0.255
H 1.858 3.332 -2.289
H 1.046 -1.907 -0.192
C 0.230 -2.412 1.693
C -0.698 0.429 -0.713
H 0.885 -3.661 0.044
F 2.264 -3.241 2.453
H 2.456 3.173 -0.053
H 1.950 0.733 -0.982
H -0.469 2.865 -3.142
H 0.562 4.204 -1.514
S -1.034 -3.410 2.536
H 2.296 0.997 0.714
C -0.012 2.300 -2.328
C -1.793 -1.621 0.519
C 0.414 -2.696 0.216
H 0.813 3.104 0.526
C 1.573 1.211 -0.073
H -1.005 -2.314 -1.404
Br -1.378 -0.319 3.137
H -1.982 1.497 -2.047
C 0.998 3.210 -1.629
F 1.260 -1.867 3.770
H -0.056 1.017 1.121
H 0.512 1.467 -2.804
C -1.077 -1.725 1.871
H -2.680 -0.320 -0.893
H -1.476 -3.600 -0.302
H -2.810 -1.984 0.674
C 1.483 -2.151 2.494
H -2.364 0.456 0.638
N 0.330 0.551 0.307
H -0.291 -0.238 -1.485
C -1.933 -0.224 -0.102
C -1.008 -2.621 -0.360

Rotational constants (GHz): 0.423, 0.208, 0.195